Computed torsional energies of CCc1ccc(F)cc1 (gas phase, the rest relaxed at each angle, atoms numbered as in the SMILES, hydrogens last, machine-learned potential, ±0.1 kcal/mol):

C1-C2-C3-C4 angle (degrees): torsional energy (kcal/mol)
- 0: 0.8
- 15: 0.8
- 30: 0.9
- 45: 0.7
- 60: 0.3
- 75: 0.1
- 90: 0.0
- 105: 0.1
- 120: 0.3
- 135: 0.7
- 150: 0.9
- 165: 0.8
- 180: 0.8
- 195: 0.8
- 210: 0.9
- 225: 0.7
- 240: 0.3
- 255: 0.1
- 270: 0.0
- 285: 0.1
- 300: 0.3
- 315: 0.7
- 330: 0.9
- 345: 0.8